Calculated proton affinities (gas phase, 298.15 K, machine-learned potential, ±1.8 kJ/mol)

COC(=O)C(C)=S

ion formed	atom	proton affinity (kJ/mol)
COC(=[OH+])C(C)=S	O	836.7
COC(=O)C(C)=[SH+]	S	826.9
C[OH+]C(=O)C(C)=S	O	760.9

COC(=O)CC(=S)S

ion formed	atom	proton affinity (kJ/mol)
COC(=[OH+])CC(=S)S	O	860.2
COC(=O)CC(S)=[SH+]	S	858.3
COC(=O)CC(=S)[SH2+]	S	765.7
C[OH+]C(=O)CC(=S)S	O	733.8

COC(=O)CC=S

ion formed	atom	proton affinity (kJ/mol)
COC(=[OH+])CC=S	O	851.5
COC(=O)CC=[SH+]	S	807.7
C[OH+]C(=O)CC=S	O	727.4